Computed conformers (gas phase, atoms numbered as in the SMILES, hydrogens last, ±0.004 eV):

C[C@@H]1CC[C@H]2CCCC[C@@]2(NN)C[C@@H](/N=N/c2ccccn2)C1

conformer,shape,relative energy (eV)
1,C9-C10-N11-N12 67°; C10-N11-N12-H42 -85°; C13-C14-N15-N16 -98°; N15-N16-C17-C18 146°; C4 on C5 axial; N11 on C10 axial; C13 on C10 equatorial,0.000
2,C9-C10-N11-N12 -165°; C10-N11-N12-H42 93°; C13-C14-N15-N16 -110°; N15-N16-C17-C18 27°; C4 on C5 axial; N11 on C10 axial; C13 on C10 equatorial,0.026
3,C9-C10-N11-N12 65°; C10-N11-N12-H42 88°; C13-C14-N15-N16 23°; N15-N16-C17-C18 -28°; C4 on C5 axial; N11 on C10 axial; C13 on C10 equatorial,0.027
4,C9-C10-N11-N12 -165°; C10-N11-N12-H42 93°; C13-C14-N15-N16 -114°; N15-N16-C17-C18 -30°; C4 on C5 axial; N11 on C10 axial; C13 on C10 equatorial,0.027
5,C9-C10-N11-N12 59°; C10-N11-N12-H42 -138°; C13-C14-N15-N16 -99°; N15-N16-C17-C18 39°,0.153

C[C@@H]1CC[C@H]2CCCC[C@@]2(NN)C[C@H](/N=N/c2ccccn2)C1

conformer,shape,relative energy (eV)
1,C9-C10-N11-N12 -165°; C10-N11-N12-H42 -93°; C13-C14-N15-N16 130°; N15-N16-C17-C18 167°; C4 on C5 axial; N11 on C10 axial; C13 on C10 equatorial; hydrogen bond N12-H···N15 2.13 Å,0.000
2,C9-C10-N11-N12 56°; C10-N11-N12-H42 137°; C13-C14-N15-N16 99°; N15-N16-C17-C18 -142°; C4 on C5 axial; N11 on C10 axial; C13 on C10 equatorial; hydrogen bond N12-H···N22 2.24 Å,0.056
3,C9-C10-N11-N12 57°; C10-N11-N12-H42 -86°; C13-C14-N15-N16 118°; N15-N16-C17-C18 24°; C4 on C5 axial; N11 on C10 axial; C13 on C10 equatorial,0.119
4,C9-C10-N11-N12 59°; C10-N11-N12-H42 102°; C13-C14-N15-N16 121°; N15-N16-C17-C18 -151°; hydrogen bond N12-H···N15 2.28 Å,0.120
5,C9-C10-N11-N12 53°; C10-N11-N12-H42 -34°; C13-C14-N15-N16 141°; N15-N16-C17-C18 38°; C4 on C5 equatorial; N11 on C10 equatorial; C13 on C10 axial; hydrogen bond N12-H···N15 2.16 Å,0.177

C[C@@H]1CC[C@@H]2CCCCC[C@@]2(S(=O)(=O)[C@H]2CCC[C@@H](Cl)N2)C1

conformer,shape,relative energy (eV)
1,C10-C11-S12-O13 -43°; C11-S12-C15-C16 167°,0.000
2,C10-C11-S12-O13 -57°; C11-S12-C15-C16 168°,0.066
3,C10-C11-S12-O13 -49°; C11-S12-C15-C16 156°; hydrogen bond N21-H···O13 2.22 Å,0.131
4,C10-C11-S12-O13 -72°; C11-S12-C15-C16 164°,0.174
5,C10-C11-S12-O13 40°; C11-S12-C15-C16 -74°,0.182